# Enthalpies of homolysis, computed (gas phase, 298.15 K, some bonds left out, ±0.5 kcal/mol)

## CN(C)N1CC(C#N)CC1=O

bond: radicals formed, enthalpy of homolysis (kcal/mol)
C-N: [CH3] + C[N]N1CC(C#N)CC1=O, 68.1
N-N: C[N]C + N#CC1C[N]C(=O)C1, 70.4
C-C: CN(C)N1C[CH]CC1=O + [C]#N, 116.6
C-H: [CH2]N(C)N1CC(C#N)CC1=O + [H], 96.0
C-H: CN(C)N1[CH]C(C#N)CC1=O + [H], 93.8
C-H: CN(C)N1C[C](C#N)CC1=O + [H], 89.7
C-H: CN(C)N1CC(C#N)[CH]C1=O + [H], 97.2

## O=Cc1cccc2cc(-c3ccccc3)[nH]c12

C-C: [CH]=O + [c]1cccc2cc(-c3ccccc3)[nH]c12, 105.5
C-C: O=Cc1cccc2c[c][nH]c12 + [c]1ccccc1, 126.5
C-H: O=[C]c1cccc2cc(-c3ccccc3)[nH]c12 + [H], 92.3
C-H: O=Cc1[c]ccc2cc(-c3ccccc3)[nH]c12 + [H], 113.7
C-H: O=Cc1c[c]cc2cc(-c3ccccc3)[nH]c12 + [H], 113.4
C-H: O=Cc1cc[c]c2cc(-c3ccccc3)[nH]c12 + [H], 113.0
C-H: O=Cc1cccc2[c]c(-c3ccccc3)[nH]c12 + [H], 119.7
C-H: O=Cc1cccc2cc(-c3[c]cccc3)[nH]c12 + [H], 112.8
C-H: O=Cc1cccc2cc(-c3c[c]ccc3)[nH]c12 + [H], 112.7
C-H: O=Cc1cccc2cc(-c3cc[c]cc3)[nH]c12 + [H], 113.1
N-H: O=Cc1cccc2c1[N]C(c1ccccc1)=C2 + [H], 96.2

## CCC1CN(C(N)=O)CCO1

C-C: [CH3] + [CH2]C1CN(C(N)=O)CCO1, 90.8
C-C: [CH2]C + NC(=O)N1C[CH]OCC1, 88.7
C-N: CCC1C[N]CCO1 + N[C]=O, 88.6
C-N: CCC1CN([C]=O)CCO1 + [NH2], 94.7
C-H: [CH2]CC1CN(C(N)=O)CCO1 + [H], 101.7
C-H: C[CH]C1CN(C(N)=O)CCO1 + [H], 100.2
C-H: CC[C]1CN(C(N)=O)CCO1 + [H], 96.1
C-H: CCC1[CH]N(C(N)=O)CCO1 + [H], 93.7
N-H: CCC1CN(C([NH])=O)CCO1 + [H], 106.5
C-H: CCC1CN(C(N)=O)[CH]CO1 + [H], 93.3
C-H: CCC1CN(C(N)=O)C[CH]O1 + [H], 97.2

## Cc1csc(C=O)n1

C-C: [CH3] + O=Cc1n[c]cs1, 107.5
C-C: Cc1cs[c]n1 + [CH]=O, 97.4
C-H: [CH2]c1csc(C=O)n1 + [H], 91.6
C-H: Cc1[c]sc(C=O)n1 + [H], 118.1
C-H: Cc1csc([C]=O)n1 + [H], 92.6

## COC(=O)NC(=O)Nc1cccs1

C-O: [CH3] + [O]C(=O)NC(=O)Nc1cccs1, 92.3
C-O: C[O] + O=[C]NC(=O)Nc1cccs1, 102.3
C-N: CO[C]=O + [NH]C(=O)Nc1cccs1, 104.8
C-N: COC([NH])=O + O=[C]Nc1cccs1, 106.4
C-N: COC(=O)N[C]=O + [NH]c1cccs1, 81.1
C-N: COC(=O)NC([NH])=O + [c]1cccs1, 116.3
C-H: [CH2]OC(=O)NC(=O)Nc1cccs1 + [H], 100.2
N-H: COC(=O)[N]C(=O)Nc1cccs1 + [H], 106.7
N-H: COC(=O)NC(=O)[N]c1cccs1 + [H], 91.6
C-H: COC(=O)NC(=O)Nc1[c]ccs1 + [H], 116.5
C-H: COC(=O)NC(=O)Nc1c[c]cs1 + [H], 115.4
C-H: COC(=O)NC(=O)Nc1cc[c]s1 + [H], 117.7

## CC(=O)OC1CCN(F)CC1

C-C: [CH3] + O=[C]OC1CCN(F)CC1, 94.2
C-O: C[C]=O + [O]C1CCN(F)CC1, 101.2
C-O: CC([O])=O + FN1CC[CH]CC1, 90.4
F-N: CC(=O)OC1CC[N]CC1 + [F], 72.2
C-H: [CH2]C(=O)OC1CCN(F)CC1 + [H], 98.7
C-H: CC(=O)O[C]1CCN(F)CC1 + [H], 99.9
C-H: CC(=O)OC1[CH]CN(F)CC1 + [H], 102.2